**Computed electron affinities of radicals (gas phase, 298.15 K, machine-learned potential, ±2 kJ/mol)**

radical,anion,electron affinity (kJ/mol)
[NH]C(C(=O)OCCl)C1CC1,[NH-]C(C(=O)OCCl)C1CC1,148.9
N[C](C(=O)OCCl)C1CC1,N[C-](C(=O)OCCl)C1CC1,146.2
[NH]C(C(=O)OCCl)c1ccccc1,[NH-]C(C(=O)OCCl)c1ccccc1,166.9
N[C](C(=O)OCCl)c1ccccc1,N[C-](C(=O)OCCl)c1ccccc1,176.6
[NH]C(C(=O)OCF)C(F)(F)F,[NH-]C(C(=O)OCF)C(F)(F)F,205.6
N[C](C(=O)OCF)C(F)(F)F,N[C-](C(=O)OCF)C(F)(F)F,202.0
[NH]C(C(=O)OCF)C1CC1,[NH-]C(C(=O)OCF)C1CC1,148.7
N[C](C(=O)OCF)C1CC1,N[C-](C(=O)OCF)C1CC1,131.6
[NH]C(C(=O)OCO)C(F)(F)F,[NH-]C(C(=O)OCO)C(F)(F)F,205.7
N[C](C(=O)OCO)C(F)(F)F,N[C-](C(=O)OCO)C(F)(F)F,203.8
[NH]C(C(=O)OCO)C1CC1,[NH-]C(C(=O)OCO)C1CC1,144.2
[NH]C(C(=O)OCO)c1ccccc1,[NH-]C(C(=O)OCO)c1ccccc1,162.5
N[C](C(=O)OCO)c1ccccc1,N[C-](C(=O)OCO)c1ccccc1,168.6
NC(C(=O)OC[S])[N+](=O)[O-],NC(C(=O)OC[S-])[N+](=O)[O-],267.3